Calculated bond lengths and angles (isolated molecules, atoms numbered as in the SMILES, hydrogens last)

CN(C)c1cccc(CCO)c1OC(F)(F)F

| bond | length (Å) |
| --- | --- |
| C1-N2 | 1.449 |
| N2-C3 | 1.460 |
| N2-C4 | 1.406 |
| C4:C5 | 1.396 |
| C5:C6 | 1.391 |
| C6:C7 | 1.386 |
| C7:C8 | 1.398 |
| C8-C9 | 1.503 |
| C9-C10 | 1.528 |
| C10-O11 | 1.417 |
| C8:C12 | 1.389 |
| C12-O13 | 1.399 |
| O13-C14 | 1.351 |
| C14-F15 | 1.328 |
| C14-F16 | 1.334 |
| C14-F17 | 1.326 |
| C12:C4 | 1.403 |

| angle | value (degrees) |
| --- | --- |
| C1-N2-C3 | 111.1 |
| C1-N2-C4 | 115.7 |
| C3-N2-C4 | 114.5 |
| N2-C4-C5 | 123.4 |
| N2-C4-C12 | 119.4 |
| C5-C4-C12 | 117.2 |
| C4-C5-C6 | 120.7 |
| C5-C6-C7 | 120.6 |
| C6-C7-C8 | 120.5 |
| C7-C8-C9 | 120.6 |
| C7-C8-C12 | 117.7 |
| C9-C8-C12 | 121.6 |
| C8-C9-C10 | 111.9 |
| C9-C10-O11 | 112.5 |

CN(C)c1cccc(F)c1COc1cccc(C(=O)O)c1

| bond | length (Å) |
| --- | --- |
| C1-N2 | 1.460 |
| N2-C3 | 1.453 |
| N2-C4 | 1.415 |
| C4:C5 | 1.397 |
| C5:C6 | 1.390 |
| C6:C7 | 1.387 |
| C7:C8 | 1.382 |
| C8-F9 | 1.343 |
| C8:C10 | 1.388 |
| C10-C11 | 1.506 |
| C11-O12 | 1.425 |
| O12-C13 | 1.359 |
| C13:C14 | 1.398 |
| C14:C15 | 1.384 |
| C15:C16 | 1.392 |
| C16:C17 | 1.390 |
| C17-C18 | 1.482 |
| C18=O19 | 1.208 |
| C18-O20 | 1.349 |
| C17:C21 | 1.398 |
| C10:C4 | 1.408 |
| C21:C13 | 1.389 |

| angle | value (degrees) |
| --- | --- |
| C1-N2-C3 | 110.4 |
| C1-N2-C4 | 113.4 |
| C3-N2-C4 | 115.8 |
| N2-C4-C5 | 122.3 |
| N2-C4-C10 | 118.2 |
| C5-C4-C10 | 119.5 |
| C4-C5-C6 | 120.6 |
| C5-C6-C7 | 120.7 |
| C6-C7-C8 | 117.7 |
| C7-C8-F9 | 118.1 |
| C7-C8-C10 | 123.7 |
| F9-C8-C10 | 118.2 |
| C8-C10-C11 | 119.5 |
| C8-C10-C4 | 117.6 |

CN(C)c1cccc(N(O)CN)c1

| bond | length (Å) |
| --- | --- |
| C1-N2 | 1.449 |
| N2-C3 | 1.447 |
| N2-C4 | 1.390 |
| C4:C5 | 1.402 |
| C5:C6 | 1.390 |
| C6:C7 | 1.385 |
| C7:C8 | 1.398 |
| C8-N9 | 1.426 |
| N9-O10 | 1.432 |
| N9-C11 | 1.475 |
| C11-N12 | 1.439 |
| C8:C13 | 1.388 |
| C13:C4 | 1.407 |

| angle | value (degrees) |
| --- | --- |
| C1-N2-C3 | 115.5 |
| C1-N2-C4 | 117.8 |
| C3-N2-C4 | 117.5 |
| N2-C4-C5 | 121.3 |
| N2-C4-C13 | 120.2 |
| C5-C4-C13 | 118.4 |
| C4-C5-C6 | 119.9 |
| C5-C6-C7 | 121.7 |
| C6-C7-C8 | 118.6 |
| C7-C8-N9 | 117.5 |
| C7-C8-C13 | 120.4 |
| N9-C8-C13 | 122.1 |
| C8-N9-O10 | 110.2 |
| C8-N9-C11 | 113.2 |

CN(C)c1cccc(NC(=O)Nc2ccccc2)c1

| bond | length (Å) |
| --- | --- |
| C1-N2 | 1.448 |
| N2-C3 | 1.448 |
| N2-C4 | 1.384 |
| C4:C5 | 1.406 |
| C5:C6 | 1.387 |
| C6:C7 | 1.389 |
| C7:C8 | 1.392 |
| C8-N9 | 1.412 |
| N9-C10 | 1.387 |
| C10=O11 | 1.216 |
| C10-N12 | 1.369 |
| N12-C13 | 1.402 |
| C13:C14 | 1.395 |
| C14:C15 | 1.392 |
| C15:C16 | 1.389 |
| C16:C17 | 1.391 |
| C17:C18 | 1.386 |
| C8:C19 | 1.394 |
| C19:C4 | 1.405 |
| C18:C13 | 1.398 |

| angle | value (degrees) |
| --- | --- |
| C1-N2-C3 | 116.4 |
| C1-N2-C4 | 117.9 |
| C3-N2-C4 | 117.9 |
| N2-C4-C5 | 121.4 |
| N2-C4-C19 | 120.6 |
| C5-C4-C19 | 117.9 |
| C4-C5-C6 | 120.3 |
| C5-C6-C7 | 121.6 |
| C6-C7-C8 | 118.6 |
| C7-C8-N9 | 119.6 |
| C7-C8-C19 | 120.5 |
| N9-C8-C19 | 119.8 |
| C8-N9-C10 | 128.0 |
| N9-C10-O11 | 120.4 |